**Calculated conformers (gas phase, atoms numbered as in the SMILES, hydrogens last, ±0.1 kcal/mol)**

CCC(=O)N[C@H]1C[C@@H]2CSCC[C@@]2(N(C)c2cccc(NO)n2)C1:

conformer,shape,ΔE (kcal/mol)
1,C1-C2-C3-O4 33°; C2-C3-N5-C6 -178°; C3-N5-C6-C7 127°; C12-C13-N14-C15 56°; C13-N14-C16-C17 116°; C7 on C8 equatorial; N14 on C13 axial; C24 on C13 equatorial; hydrogen bond N21-H···O4 2.21 Å,0.00
2,C1-C2-C3-O4 26°; C2-C3-N5-C6 -176°; C3-N5-C6-C7 68°; C12-C13-N14-C15 -121°; C13-N14-C16-C17 17°; C7 on C8 equatorial; N14 on C13 axial; C24 on C13 equatorial,1.65
3,C1-C2-C3-O4 -40°; C2-C3-N5-C6 179°; C3-N5-C6-C7 -56°; C12-C13-N14-C15 -100°; C13-N14-C16-C17 -5°; C7 on C8 equatorial; N14 on C13 axial; C24 on C13 equatorial,1.72
4,C1-C2-C3-O4 -36°; C2-C3-N5-C6 176°; C3-N5-C6-C7 76°; C12-C13-N14-C15 -110°; C13-N14-C16-C17 17°; C7 on C8 equatorial; N14 on C13 axial; C24 on C13 equatorial,2.68
5,C1-C2-C3-O4 47°; C2-C3-N5-C6 -178°; C3-N5-C6-C7 73°; C12-C13-N14-C15 -124°; C13-N14-C16-C17 16°; C7 on C8 equatorial; N14 on C13 axial; C24 on C13 equatorial; hydrogen bond O22-H···N23 1.88 Å,2.69

C[C@H]1CC[C@H]1Cc1ccccc1:

conformer,shape,ΔE (kcal/mol)
1,C4-C5-C6-C7 -69°; C5-C6-C7-C8 92°,0.00
2,C4-C5-C6-C7 179°; C5-C6-C7-C8 -113°,0.12
3,C4-C5-C6-C7 176°; C5-C6-C7-C8 -128°,0.87
4,C4-C5-C6-C7 42°; C5-C6-C7-C8 -72°,2.46
5,C4-C5-C6-C7 40°; C5-C6-C7-C8 -77°,3.31

C[C@H]1CC[C@@H]1Cc1ccccc1:

conformer,shape,ΔE (kcal/mol)
1,C4-C5-C6-C7 -169°; C5-C6-C7-C8 -78°,0.00
2,C4-C5-C6-C7 69°; C5-C6-C7-C8 -94°,0.46
3,C4-C5-C6-C7 -55°; C5-C6-C7-C8 -90°,0.75
4,C4-C5-C6-C7 -172°; C5-C6-C7-C8 -77°,1.56